Relaxed molecules: computed positions (bohr); atoms in the order of the SMILES, hydrogens last

O1: at (1.983, 1.106, 2.433)
C2: at (0.120, -0.561, 1.741)
O3: at (-1.493, -0.876, 3.724)
Cl4: at (1.622, -3.647, 1.019)
C5: at (-1.410, 0.246, -0.547)
C6: at (0.067, 0.405, -2.976)
F7: at (2.107, 2.072, -2.683)
H8: at (2.905, 1.598, 0.939)
H9: at (-0.483, -1.052, 5.228)
H10: at (-2.945, -1.102, -0.797)
H11: at (-2.225, 2.080, -0.078)
H12: at (-1.100, 1.147, -4.495)
H13: at (0.856, -1.415, -3.510)

Bonds of each atom but hydrogen, with their lengths:
O1: C2 2.594, H8 1.823
C2: O1 2.594, O3 2.576, Cl4 3.507, C5 2.868
O3: C2 2.576, H9 1.820
Cl4: C2 3.507
C5: C2 2.868, C6 2.847, H10 2.058, H11 2.061
C6: C5 2.847, F7 2.651, H12 2.054, H13 2.054
F7: C6 2.651

SMILES: OC(O)(Cl)CCF

C1: at (2.833, 6.124, -0.752)
O2: at (2.300, 4.209, 1.080)
C3: at (0.773, 2.352, 0.250)
O4: at (-0.091, 2.318, -1.873)
C5: at (0.368, 0.481, 2.237)
C6: at (-1.228, -1.483, 2.000)
O7: at (-1.564, -3.192, 3.861)
C8: at (-2.809, -2.123, -0.258)
C9: at (-1.270, -3.420, -2.346)
C10: at (0.032, -5.693, -1.461)
N11: at (1.067, -7.473, -0.736)
H12: at (3.808, 5.313, -2.369)
H13: at (1.093, 7.008, -1.394)
H14: at (4.028, 7.480, 0.207)
H15: at (1.408, 0.752, 3.974)
H16: at (-0.432, -2.836, 5.237)
H17: at (-3.606, -0.408, -1.055)
H18: at (-4.322, -3.361, 0.377)
H19: at (0.123, -2.097, -3.084)
H20: at (-2.518, -3.946, -3.895)

Bonds of each atom but hydrogen, with their lengths:
C1: O2 2.703, H12 2.055, H13 2.055, H14 2.046
O2: C1 2.703, C3 2.543
C3: O2 2.543, O4 2.292, C5 2.759
O4: C3 2.292
C5: C3 2.759, C6 2.542, H15 2.043
C6: C5 2.542, O7 2.549, C8 2.830
O7: C6 2.549, H16 1.817
C8: C6 2.830, C9 2.900, H17 2.052, H18 2.055
C9: C8 2.900, C10 2.765, H19 2.058, H20 2.058
C10: C9 2.765, N11 2.183
N11: C10 2.183

Double bonds: C3=O4, C5=C6
Triple bond: C10#N11

SMILES: COC(=O)/C=C(/O)CCC#N

C1: at (1.095, -1.655, 4.900)
C2: at (-0.342, -1.594, 2.448)
O3: at (-1.028, -3.510, 1.368)
N4: at (-0.827, 0.749, 1.492)
C5: at (-2.068, 1.038, -0.906)
C6: at (-0.208, 1.017, -3.131)
N7: at (1.291, -1.160, -3.143)
Br8: at (-2.441, 1.438, -6.219)
C9: at (1.379, 3.291, -3.124)
N10: at (2.617, 5.086, -2.985)
H11: at (1.121, 0.162, 5.860)
H12: at (0.250, -3.073, 6.119)
H13: at (3.029, -2.227, 4.500)
H14: at (-0.094, 2.273, 2.354)
H15: at (-3.360, -0.539, -1.160)
H16: at (-3.131, 2.793, -0.947)
H17: at (0.307, -2.749, -2.749)
H18: at (2.407, -1.336, -4.676)

Bonds of each atom but hydrogen, with their lengths:
C1: C2 2.843, H11 2.055, H12 2.052, H13 2.056
C2: C1 2.843, O3 2.304, N4 2.577
O3: C2 2.304
N4: C2 2.577, C5 2.716, H14 1.898
C5: N4 2.716, C6 2.900, H15 2.054, H16 2.052
C6: C5 2.900, N7 2.643, Br8 3.834, C9 2.773
N7: C6 2.643, H17 1.910, H18 1.904
Br8: C6 3.834
C9: C6 2.773, N10 2.185
N10: C9 2.185

Double bond: C2=O3
Triple bond: C9#N10

SMILES: CC(=O)NC[C@@](N)(Br)C#N